## Enthalpies of isomers, computed (isolated molecules, 298.15 K)

### C10H20N2OS2 (±3 kJ/mol)

isomer	enthalpy above the lowest of these (kJ/mol)
CO[C@]12CCN[C@@](S)(SC)[C@@H]1CCNC2	50.9
C[C@]1(S)C[C@H]2CCCN[C@@H]2N[C@@H](S)[C@H]1O	0.0

### C6H8ClNO2 (±0.8 kJ/mol)

isomer	enthalpy above the lowest of these (kJ/mol)
O=C(CC1CC1)O/N=C/Cl	9.4
O=C(CC1CC1)O/N=C\Cl	0.0

### C12H16O (±2 kJ/mol)

isomer	enthalpy above the lowest of these (kJ/mol)
COCc1cccc(C2CCC2)c1	149.0
CC(=O)Cc1cccc(C(C)C)c1	0.0

### C11H16N2O3S2 (±3 kJ/mol)

isomer	enthalpy above the lowest of these (kJ/mol)
CC(=O)Cc1nscc1SCC(C)(C)C[N+](=O)[O-]	253.9
C#C[C@H](CO)[C@@H](C(C)(C)c1cnsc1)S(N)(=O)=O	227.3
C[C@H]1C[C@]2(S(=O)(=O)c3cnco3)[C@@H](N)CCS[C@H]12	172.0
NS(=O)(=O)[C@H]1CCCC[C@@H]1C(=O)Cc1ccns1	2.3
O=C(CS(=O)(=O)c1cscn1)NC1CCCCC1	0.0

### C9H16OS (±0.9 kJ/mol)

isomer	enthalpy above the lowest of these (kJ/mol)
CS[C@H]1CCC[C@@H](C2CC2)O1	3.8
CS[C@H]1CCC[C@H](C2CC2)O1	0.0

### C8H10ClNO (±0.9 kJ/mol)

isomer	enthalpy above the lowest of these (kJ/mol)
C/N=C(\CCCl)c1ccco1	2.4
C/N=C(/CCCl)c1ccco1	0.0